**Calculated conformers (isolated molecules, atoms numbered as in the SMILES, hydrogens last, ±0.1 kcal/mol)**

NC[C@@H](O)/C=C/C(=O)C1CCC1:

conformer,shape,ΔE (kcal/mol)
1,H13-N1-C2-C3 -77°; N1-C2-C3-O4 -54°; C2-C3-O4-H18 36°; C2-C3-C5-C6 -122°; C5-C6-C7-O8 -9°; hydrogen bond O4-H···N1 2.15 Å,0.00
2,H13-N1-C2-C3 80°; N1-C2-C3-O4 54°; C2-C3-O4-H18 -38°; C2-C3-C5-C6 -120°; C5-C6-C7-O8 1°; hydrogen bond O4-H···N1 2.16 Å,0.07
3,H13-N1-C2-C3 -161°; N1-C2-C3-O4 54°; C2-C3-O4-H18 -38°; C2-C3-C5-C6 -120°; C5-C6-C7-O8 176°; hydrogen bond O4-H···N1 2.16 Å,0.94
4,H13-N1-C2-C3 156°; N1-C2-C3-O4 -54°; C2-C3-O4-H18 38°; C2-C3-C5-C6 108°; C5-C6-C7-O8 -179°; hydrogen bond O4-H···N1 2.18 Å,1.98
5,H13-N1-C2-C3 65°; N1-C2-C3-O4 57°; C2-C3-O4-H18 -178°; C2-C3-C5-C6 117°; C5-C6-C7-O8 178°,2.13

NC[C@@H](O)/C=C\C(=O)C1CCC1:

conformer,shape,ΔE (kcal/mol)
1,H13-N1-C2-C3 80°; N1-C2-C3-O4 55°; C2-C3-O4-H18 -39°; C2-C3-C5-C6 84°; C5-C6-C7-O8 -14°; hydrogen bond O4-H···N1 2.17 Å,0.00
2,H13-N1-C2-C3 59°; N1-C2-C3-O4 -62°; C2-C3-O4-H18 -170°; C2-C3-C5-C6 172°; C5-C6-C7-O8 18°; hydrogen bond O4-H···O8 1.92 Å,0.34
3,H13-N1-C2-C3 -51°; N1-C2-C3-O4 60°; C2-C3-O4-H18 -168°; C2-C3-C5-C6 171°; C5-C6-C7-O8 18°; hydrogen bond O4-H···O8 1.95 Å,0.97
4,H13-N1-C2-C3 51°; N1-C2-C3-O4 -56°; C2-C3-O4-H18 -169°; C2-C3-C5-C6 174°; C5-C6-C7-O8 16°; hydrogen bond O4-H···O8 1.91 Å,1.64
5,H13-N1-C2-C3 177°; N1-C2-C3-O4 -62°; C2-C3-O4-H18 -170°; C2-C3-C5-C6 169°; C5-C6-C7-O8 20°; hydrogen bond O4-H···O8 1.94 Å,1.69